# Effects of one substituent, calculated (gas phase, 298.15 K, ±2 kJ/mol)

## Bond dissociation enthalpy

substituent: molecule | product | bond dissociation enthalpy (kJ/mol)
- cyclopropyl: c1ccc(-c2cnccc2C2CC2)cc1 | [c]1nccc(C2CC2)c1-c1ccccc1 + [H] | 445
- H: c1ccc(-c2cccnc2)cc1 | [c]1ncccc1-c1ccccc1 + [H] | 446
- acetyl: CC(=O)c1ccncc1-c1ccccc1 | CC(=O)c1ccn[c]c1-c1ccccc1 + [H] | 447
- acetamido: CC(=O)Nc1ccncc1-c1ccccc1 | CC(=O)Nc1ccn[c]c1-c1ccccc1 + [H] | 448
- isopropyl: CC(C)c1ccncc1-c1ccccc1 | CC(C)c1ccn[c]c1-c1ccccc1 + [H] | 448
- amino: Nc1ccncc1-c1ccccc1 | Nc1ccn[c]c1-c1ccccc1 + [H] | 448
- methylthio: CSc1ccncc1-c1ccccc1 | CSc1ccn[c]c1-c1ccccc1 + [H] | 448
- methyl: Cc1ccncc1-c1ccccc1 | Cc1ccn[c]c1-c1ccccc1 + [H] | 448
- fluoro: Fc1ccncc1-c1ccccc1 | Fc1ccn[c]c1-c1ccccc1 + [H] | 448
- hydroxy: Oc1ccncc1-c1ccccc1 | Oc1ccn[c]c1-c1ccccc1 + [H] | 449
- phenyl: c1ccc(-c2ccncc2-c2ccccc2)cc1 | [c]1nccc(-c2ccccc2)c1-c1ccccc1 + [H] | 449
- carbamoyl: NC(=O)c1ccncc1-c1ccccc1 | NC(=O)c1ccn[c]c1-c1ccccc1 + [H] | 449
- aminomethyl: NCc1ccncc1-c1ccccc1 | NCc1ccn[c]c1-c1ccccc1 + [H] | 449
- dimethylamino: CN(C)c1ccncc1-c1ccccc1 | CN(C)c1ccn[c]c1-c1ccccc1 + [H] | 449
- vinyl: C=Cc1ccncc1-c1ccccc1 | C=Cc1ccn[c]c1-c1ccccc1 + [H] | 449
- mercapto: Sc1ccncc1-c1ccccc1 | Sc1ccn[c]c1-c1ccccc1 + [H] | 449
- formyl: O=Cc1ccncc1-c1ccccc1 | O=Cc1ccn[c]c1-c1ccccc1 + [H] | 449
- ethynyl: C#Cc1ccncc1-c1ccccc1 | C#Cc1ccn[c]c1-c1ccccc1 + [H] | 449
- methoxycarbonyl: COC(=O)c1ccncc1-c1ccccc1 | COC(=O)c1ccn[c]c1-c1ccccc1 + [H] | 449
- methoxy: COc1ccncc1-c1ccccc1 | COc1ccn[c]c1-c1ccccc1 + [H] | 449
- ethyl: CCc1ccncc1-c1ccccc1 | CCc1ccn[c]c1-c1ccccc1 + [H] | 450
- chloro: Clc1ccncc1-c1ccccc1 | Clc1ccn[c]c1-c1ccccc1 + [H] | 450
- carboxy: O=C(O)c1ccncc1-c1ccccc1 | O=C(O)c1ccn[c]c1-c1ccccc1 + [H] | 450
- hydroxymethyl: OCc1ccncc1-c1ccccc1 | OCc1ccn[c]c1-c1ccccc1 + [H] | 450
- acetoxy: CC(=O)Oc1ccncc1-c1ccccc1 | CC(=O)Oc1ccn[c]c1-c1ccccc1 + [H] | 450
- tert-butyl: CC(C)(C)c1ccncc1-c1ccccc1 | CC(C)(C)c1ccn[c]c1-c1ccccc1 + [H] | 450
- cyano: N#Cc1ccncc1-c1ccccc1 | N#Cc1ccn[c]c1-c1ccccc1 + [H] | 450
- trifluoromethyl: FC(F)(F)c1ccncc1-c1ccccc1 | FC(F)(F)c1ccn[c]c1-c1ccccc1 + [H] | 451
- bromo: Brc1ccncc1-c1ccccc1 | Brc1ccn[c]c1-c1ccccc1 + [H] | 451
- nitro: O=[N+]([O-])c1ccncc1-c1ccccc1 | O=[N+]([O-])c1ccn[c]c1-c1ccccc1 + [H] | 451
- methylsulfonyl: CS(=O)(=O)c1ccncc1-c1ccccc1 | CS(=O)(=O)c1ccn[c]c1-c1ccccc1 + [H] | 451

substituent: molecule | product | bond dissociation enthalpy (kJ/mol)
- cyclobutyl: c1cc(CC2CCC2)cc(C2CCC2)c1 | [c]1c(CC2CCC2)cccc1C1CCC1 + [H] | 465
- dimethylphosphino: CP(C)c1cccc(CC2CCC2)c1 | CP(C)c1[c]c(CC2CCC2)ccc1 + [H] | 465
- vinyl: C=Cc1cccc(CC2CCC2)c1 | C=Cc1[c]c(CC2CCC2)ccc1 + [H] | 468
- H: c1ccc(CC2CCC2)cc1 | [c]1ccccc1CC1CCC1 + [H] | 471
- chloromethyl: ClCc1cccc(CC2CCC2)c1 | ClCc1[c]c(CC2CCC2)ccc1 + [H] | 472
- hydroxymethyl: OCc1cccc(CC2CCC2)c1 | OCc1[c]c(CC2CCC2)ccc1 + [H] | 473
- carboxy: O=C(O)c1cccc(CC2CCC2)c1 | O=C(O)c1[c]c(CC2CCC2)ccc1 + [H] | 475

## Proton affinity

substituent: molecule | product | proton affinity (kJ/mol)
- cyano: N#CCNC(=O)COO | N#CCNC(=[OH+])COO | 839
- H: CNC(=O)COO | CNC(=[OH+])COO | 887
- vinyl: C=CCNC(=O)COO | C=CCNC(=[OH+])COO | 891
- methoxycarbonyl: COC(=O)CNC(=O)COO | COC(=O)CNC(=[OH+])COO | 906
- benzyl: O=C(COO)NCCc1ccccc1 | OOCC(=[OH+])NCCc1ccccc1 | 919
- hydroxymethyl: O=C(COO)NCCO | OCCNC(=[OH+])COO | 922